**Vibrations of NC[C@H]1CC[C@H](C2CC2)C1=O, C9H15NO, computed (isolated molecules, harmonic)**

Harmonic vibrations (cm^-1): 32, 62, 102, 140, 148, 210, 257, 290, 298, 308, 389, 465, 521, 557, 585, 719, 745, 781, 831, 856, 871, 880, 920, 935, 957, 963, 984, 1003, 1023, 1052, 1072, 1104, 1114, 1130, 1149, 1173, 1188, 1200, 1210, 1227, 1233, 1277, 1293, 1305, 1320, 1345, 1355, 1381, 1421, 1434, 1476, 1499, 1504, 1511, 1520, 1660, 1789, 3004, 3006, 3020, 3035, 3057, 3079, 3108, 3115, 3143, 3148, 3155, 3230, 3246, 3508, 3594
Zero-point energy: 605.4 kJ/mol
Entropy at 298.15 K (vibrations below 60 cm^-1 counted as 60): 432.8 J/(mol K)
Rotational constants (GHz): 2.193, 0.701, 0.592